## Calculated tautomeric equilibria (gas phase, 298.15 K, machine-learned potential, ±0.4 kcal/mol)

| tautomer A | tautomer B | ΔH (A to B) (kcal/mol) | ΔG (A to B) (kcal/mol) |
| --- | --- | --- | --- |
| N#CCc1ncccn1 | N#CC=C1N=CC=CN1 | 16.3 | 16.3 |
| N#Cc1ccnc(O)n1 | N#Cc1cc[nH]c(=O)n1 | 3.7 | 3.4 |
| N#Cc1ccnc(O)n1 | N#Cc1ccnc(=O)[nH]1 | 5.0 | 4.6 |
| NCc1nccc(S)n1 | NCc1nccc(=S)[nH]1 | -2.5 | -1.9 |
| NCc1nccc(S)n1 | NCc1nc(=S)cc[nH]1 | 6.5 | 6.9 |
| Nc1ccnc(N)n1 | N=c1cc[nH]c(N)n1 | 20.0 | 19.8 |
| Nc1ccnc(N)n1 | N=c1ccnc(N)[nH]1 | 14.8 | 14.9 |
| Nc1ccnc(N)n1 | N=c1cc[nH]c(=N)[nH]1 | 19.4 | 19.2 |
| Nc1ccnc(N)n1 | N=c1nccc(N)[nH]1 | 21.5 | 21.2 |